Calculated acidities (gas phase, 298.15 K, from a machine-learned potential, ±0.02 eV):

Cc1cnc(C(N)=O)nc1

{"ion_formed": "Cc1cnc(C([NH-])=O)nc1", "atom": "N", "deprotonation_enthalpy_ev": 15.784}

Cc1cnc(CN)nc1

{"ion_formed": "Cc1cnc(C[NH-])nc1", "atom": "N", "deprotonation_enthalpy_ev": 16.986}

Cc1cnc(CO)nc1

{"ion_formed": "Cc1cnc(C[O-])nc1", "atom": "O", "deprotonation_enthalpy_ev": 16.349}